Geometry, calculated (gas phase, Å, at the energy minimum):

**N#Cc1cc(C2CCC2)no1, C8H8N2O**

Rotational constants (GHz): 3.248, 0.563, 0.518

19
N#Cc1cc(C2CCC2)no1
H 1.5492 0.6161 1.0020
H 0.6465 1.7930 1.9749
C -0.8083 -0.5062 0.2157
O -2.0055 -2.2931 0.4873
H 0.6168 3.3669 0.0208
H 2.1063 2.5465 -0.4788
C 0.7963 1.4040 0.9714
C 0.0232 -1.6137 -0.1199
N -2.0048 -0.9061 0.5736
C -0.5595 -4.0762 -0.0868
C -0.4615 0.9347 0.1979
C 0.1759 1.5295 -1.0828
C 1.0734 2.3989 -0.1761
H 1.0467 -1.6187 -0.4464
H -0.4897 2.0235 -1.7857
H -1.3349 1.5111 0.4973
C -0.7861 -2.6818 0.0728
N -0.3439 -5.2048 -0.2257
H 0.7597 0.7762 -1.6115

**N#Cc1cc([C@H]2CO2)no1, C6H4N2O2**

Rotational constants (GHz): 3.996, 0.753, 0.662

14
N#Cc1cc([C@H]2CO2)no1
C -0.5840 1.5915 0.0689
C 0.1549 0.3788 0.4598
H -0.6769 1.0755 -2.0721
C -0.9612 1.8102 -1.3295
C -0.0494 -0.9534 0.0099
N 1.1334 0.4554 1.3271
H -0.7887 -1.3260 -0.6739
N 1.4846 -4.1579 0.6899
H -1.1012 2.8231 -1.6814
C 0.8994 -1.6467 0.6839
C 1.2321 -3.0286 0.6966
H -0.4448 2.4456 0.7183
O -1.9210 1.3629 -0.3727
O 1.6229 -0.8305 1.4753

**N#Cc1cc(CF)on1, C5H3FN2O**

Rotational constants (GHz): 4.594, 0.925, 0.774

12
N#Cc1cc(CF)on1
F 1.9633 -1.3118 -1.3601
C 0.4970 0.5068 0.2982
H 0.4533 -2.5555 -0.8951
N -0.7400 3.1035 2.4856
C -0.6608 1.0491 0.9192
H 0.1914 -1.4931 -2.2949
H 1.5148 0.8390 0.3665
N -1.7560 0.3894 0.6163
C -0.7317 2.1813 1.7878
C -0.0069 -0.5335 -0.4027
C 0.6119 -1.5537 -1.2919
O -1.3363 -0.6215 -0.2288

**N#Cc1cc(CN)no1, C5H5N3O**

Rotational constants (GHz): 4.785, 0.928, 0.801

14
N#Cc1cc(CN)no1
N 1.8386 1.2521 -0.6909
H 2.3647 2.1067 -0.8069
C 0.0291 0.1904 0.5001
H 0.3713 2.2661 0.3636
O -1.0960 -1.4645 1.3158
H -0.7411 -0.0380 -1.6031
H 2.5103 0.5075 -0.5581
H 1.4715 1.4055 1.4362
C -2.3262 -2.3160 -0.5139
C -1.3989 -1.3719 0.0057
C 0.9616 1.3558 0.4712
N -3.0802 -3.0749 -0.9558
N -0.1806 -0.4662 1.6133
C -0.7242 -0.3526 -0.5770

**N#Cc1cc(OC(F)(F)F)on1, C5HF3N2O2**

Rotational constants (GHz): 2.471, 0.499, 0.448

13
N#Cc1cc(OC(F)(F)F)on1
F 0.3064 0.4822 -2.5516
C 0.4165 -0.7948 -2.2158
N -1.3928 -0.2316 1.8907
H 1.0879 0.9843 0.0577
F 0.2229 -1.5428 -3.2727
C -0.3720 0.5796 1.7259
C 0.0087 1.4660 2.7800
O -0.5307 -1.1550 -1.2965
F 1.6429 -0.9919 -1.7536
C 0.2448 0.4526 0.4531
C -0.5139 -0.5139 -0.1144
O -1.4797 -0.9360 0.6963
N 0.3588 2.2014 3.6010